Calculated bond lengths and angles (gas phase, atoms numbered as in the SMILES, hydrogens last):

**CC(=O)O[C@@H](F)CC=O**

bond	length (Å)
C1-C2	1.495
C2=O3	1.197
C2-O4	1.369
O4-C5	1.399
C5-F6	1.374
C5-C7	1.505
C7-C8	1.504
C8=O9	1.206

angle	value (degrees)
C1-C2-O3	126.6
C1-C2-O4	110.1
O3-C2-O4	123.3
C2-O4-C5	115.8
O4-C5-F6	108.3
O4-C5-C7	107.8
F6-C5-C7	108.8
C5-C7-C8	112.8
C7-C8-O9	124.0

**CSCOC(=O)[C@@H](O)F**

bond	length (Å)
C1-S2	1.804
S2-C3	1.782
C3-O4	1.446
O4-C5	1.326
C5=O6	1.205
C5-C7	1.528
C7-O8	1.358
C7-F9	1.387

angle	value (degrees)
C1-S2-C3	101.4
S2-C3-O4	114.1
C3-O4-C5	116.6
O4-C5-O6	126.5
O4-C5-C7	111.7
O6-C5-C7	121.7
C5-C7-O8	110.5
C5-C7-F9	105.1
O8-C7-F9	111.2

**FC(F)(F)O[C@H]1CCN[C@H]1OC(F)(F)F**

bond	length (Å)
F1-C2	1.317
C2-F3	1.339
C2-F4	1.339
C2-O5	1.339
O5-C6	1.425
C6-C7	1.524
C7-C8	1.539
C8-N9	1.471
N9-C10	1.410
C10-O11	1.466
O11-C12	1.333
C12-F13	1.347
C12-F14	1.320
C12-F15	1.337
C10-C6	1.527

angle	value (degrees)
F1-C2-F3	108.6
F1-C2-F4	108.3
F1-C2-O5	108.4
F3-C2-F4	106.4
F3-C2-O5	112.6
F4-C2-O5	112.4
C2-O5-C6	115.7
O5-C6-C7	109.3
O5-C6-C10	114.9
C7-C6-C10	102.6
C6-C7-C8	104.3
C7-C8-N9	103.7
C8-N9-C10	109.0
N9-C10-O11	114.2